## Calculated tautomers (gas phase, 298.15 K, machine-learned potential, ±0.03 eV)

tautomer A	tautomer B	ΔH (A to B) (eV)	ΔG (A to B) (eV)
CC(=O)OC1CCC(=O)C(S)C1	C=C(O)OC1CCC(=O)C(S)C1	1.168	1.190
CC(=O)OC1CCC(=O)C(S)C1	C=C(O)OC1CCC(O)C(=S)C1	1.501	1.546
CC(=O)OC1CCC(=O)C(S)C1	CC(=O)OC1CCC(O)C(=S)C1	0.367	0.383
CC(=O)OC1CCC(=O)C(S)C1	C=C(O)OC1CC=C(O)C(S)C1	1.499	1.538
CC(=O)OC1CCC(=O)C(c2ccccc2)C1	C=C(O)OC1CCC(O)=C(c2ccccc2)C1	1.373	1.385
CC(=O)OC1CCC(=O)C(c2ccccc2)C1	C=C(O)OC1CCC(=O)C(c2ccccc2)C1	1.203	1.225
CC(=O)OC1CCC(=O)C(c2ccccc2)C1	CC(=O)OC1CCC(O)=C(c2ccccc2)C1	0.230	0.211
CC(=O)OC1CCC(=O)C(c2ccccc2)C1	C=C(O)OC1CC=C(O)C(c2ccccc2)C1	1.526	1.538
CC(C)(C)C1CC(C#N)CCC1=O	CC(C)(C)C1=C(O)CCC(C#N)C1	0.469	0.461
CC(C)(C)C1CC(C#N)CCC1=O	CC(C)(C)C1CC(C#N)CC=C1O	0.436	0.441
CC(C)(C)C1CC(C(=O)O)CCC1=O	CC(C)(C)C1CC(=C(O)O)CC=C1O	1.565	1.528
CC(C)(C)C1CC(C(=O)O)CCC1=O	CC(C)(C)C1=C(O)CCC(C(=O)O)C1	0.513	0.490
CC(C)(C)C1CC(C(=O)O)CCC1=O	CC(C)(C)C1CC(C(=O)O)CC=C1O	0.475	0.470
CC(C)(C)C1CC(C(=O)O)CCC1=O	CC(C)(C)C1=C(O)CCC(=C(O)O)C1	1.609	1.555
CC(C)(C)C1CC(C2CC2)CCC1=O	CC(C)(C)C1=C(O)CCC(C2CC2)C1	0.541	0.532
CC(C)(C)C1CC(C2CC2)CCC1=O	CC(C)(C)C1CC(C2CC2)CC=C1O	0.487	0.494
CC(C)(C)C1CC(CN)CCC1=O	CC(C)(C)C1=C(O)CCC(CN)C1	0.517	0.504
CC(C)(C)C1CC(CN)CCC1=O	CC(C)(C)C1CC(CN)CC=C1O	0.477	0.484